Electron affinities of radicals, computed (isolated molecules, 298.15 K, ±0.5 kcal/mol)

radical: anion | electron affinity (kcal/mol)
NC(=O)[CH]c1ccc(N)cc1: NC(=O)[CH-]c1ccc(N)cc1 | 36.5
NC(=O)[CH]c1cccs1: NC(=O)[CH-]c1cccs1 | 42.6
[NH]c1ccc(CC(N)=O)cc1: [NH-]c1ccc(CC(N)=O)cc1 | 45.8
NC(=O)[CH]c1ccc(Cl)cc1: NC(=O)[CH-]c1ccc(Cl)cc1 | 47.6
NC(=O)[CH]c1ccc(C(F)(F)F)cc1: NC(=O)[CH-]c1ccc(C(F)(F)F)cc1 | 53.6
[NH]C(=O)Cc1ccc(N)cc1: [NH-]C(=O)Cc1ccc(N)cc1 | 66.7
[NH]C(=O)Cc1cccs1: [NH-]C(=O)Cc1cccs1 | 70.8
[NH]C(=O)Cc1ccc(Cl)cc1: [NH-]C(=O)Cc1ccc(Cl)cc1 | 73.0
[NH]C(=O)Cc1ccc(C(F)(F)F)cc1: [NH-]C(=O)Cc1ccc(C(F)(F)F)cc1 | 75.5